Geometry and vibrations, calculated (isolated molecules, Å, at the energy minimum):

CC/N=C/c1ccc(OC)cc1, C10H13NO:

Vibrational wavenumbers, cm⁻¹: 39, 63, 93, 118, 124, 202, 230, 253, 272, 325, 357, 410, 434, 475, 490, 539, 602, 647, 735, 781, 815, 822, 853, 873, 926, 944, 982, 999, 1028, 1072, 1081, 1123, 1132, 1174, 1183, 1188, 1214, 1255, 1286, 1298, 1330, 1348, 1372, 1405, 1415, 1454, 1480, 1497, 1498, 1507, 1517, 1518, 1554, 1625, 1660, 1702, 2976, 2992, 3024, 3044, 3064, 3093, 3123, 3131, 3160, 3172, 3197, 3212, 3222
Zero-point energy: 132.6 kcal/mol
Entropy at 298.15 K (vibrations below 60 cm^-1 counted as 60): 449.8 J/(mol K)
Rotational constants (GHz): 3.822, 0.346, 0.325

25
CC/N=C/c1ccc(OC)cc1 C10H13NO
C -1.15 -0.01 -0.43
H 1.43 0.99 1.64
C 0.56 -2.20 -0.67
C 0.41 4.46 1.42
C 0.07 -0.02 0.27
H 0.71 -4.04 -2.74
C -0.26 -4.31 -2.30
N -0.26 2.12 1.31
C 0.46 1.09 1.13
C 0.91 -1.12 0.13
H 1.24 -3.04 -0.76
C 0.26 3.16 2.18
H -0.10 -4.80 -1.34
C -1.50 -1.08 -1.23
H -1.80 0.84 -0.32
C -0.65 -2.18 -1.36
H -2.44 -1.09 -1.77
H 1.14 4.35 0.62
H -0.54 4.75 0.98
H 1.85 -1.14 0.67
H 0.75 5.26 2.08
H -0.78 -4.98 -2.97
H 1.22 2.86 2.63
O -1.09 -3.17 -2.17
H -0.46 3.29 3.00

CC/N=C/c1ccncc1, C8H10N2:

Vibrational wavenumbers, cm⁻¹: 44, 88, 115, 138, 238, 281, 342, 381, 385, 485, 543, 639, 676, 751, 813, 829, 875, 894, 927, 972, 990, 1006, 1009, 1071, 1084, 1102, 1131, 1176, 1230, 1251, 1266, 1298, 1351, 1373, 1403, 1416, 1443, 1497, 1499, 1517, 1530, 1608, 1647, 1705, 2984, 3008, 3047, 3071, 3127, 3135, 3172, 3178, 3190, 3218
Zero-point energy: 104.6 kcal/mol
Entropy at 298.15 K (vibrations below 60 cm^-1 counted as 60): 398.2 J/(mol K)
Rotational constants (GHz): 4.424, 0.605, 0.552

20
CC/N=C/c1ccncc1 C8H10N2
C 0.82 0.77 0.03
N -0.55 -1.19 0.17
H -3.03 -1.43 -0.93
C -1.13 -2.35 -0.48
H 2.85 3.34 -0.84
C 1.26 2.31 1.80
H 1.14 2.63 2.83
H -0.77 -3.24 0.05
H -3.09 -3.19 -0.83
C 2.21 2.70 -0.23
C -2.65 -2.30 -0.39
H -0.81 -2.43 -1.52
H 0.01 0.57 2.01
H 1.80 1.31 -1.81
H 0.40 -0.65 -1.58
C 0.63 1.16 1.35
H -2.96 -2.22 0.65
N 2.04 3.08 1.04
C 0.19 -0.44 -0.53
C 1.63 1.57 -0.78